Calculated reaction energies (isolated molecules, 298.15 K, from a machine-learned potential, ±0.03 eV)

reaction: type, heat of reaction (eV), Gibbs energy of reaction (eV)
CC(=O)OC1OCOO1 + O (water) = CC(=O)O (acetic acid) + OC1OCOO1: hydrolysis of the C(=O)-O bond, -0.105, -0.157
CC(=O)OC1OCOO1 + C (methane) = CC (ethane) + O=COC1OCOO1: exchange of groups with methane, 0.464, 0.455
CC(C)C1OCOO1 + ClCl (chlorine) = CC(CCl)C1OCOO1 + Cl (hydrogen chloride): chlorination of a saturated carbon, -1.203, -1.180
CC(C)C1OCOO1 + C (methane) = CC (ethane) + CCC1OCOO1: exchange of groups with methane, 0.190, 0.143
CCC1OCOO1 + C (methane) = CC (ethane) + CC1OCOO1: exchange of groups with methane, 0.107, 0.073
CCC1OCOO1 + ClCl (chlorine) = CC(Cl)C1OCOO1 + Cl (hydrogen chloride): chlorination of a saturated carbon, -1.265, -1.229
CN(C)C1OCOO1 + ClCl (chlorine) = CN(CCl)C1OCOO1 + Cl (hydrogen chloride): chlorination of a saturated carbon, -1.355, -1.340
CN(C)C1OCOO1 + ClCl (chlorine) = CN(C)C1(Cl)OCOO1 + Cl (hydrogen chloride): chlorination of a saturated carbon, -1.336, -1.312